Isomers, calculated (gas phase, 298.15 K):

C8H17NO3 (±0.9 kJ/mol):

| isomer | enthalpy above the lowest of these (kJ/mol) |
| --- | --- |
| CC(=O)CC[C@H](O)[C@H](O)N(C)C | 0.0 |
| CC(=O)CC[C@H](O)[C@@H](O)N(C)C | 9.3 |

C6H11NO3 (±0.8 kJ/mol):

| isomer | enthalpy above the lowest of these (kJ/mol) |
| --- | --- |
| CO[C@H]1CCC[C@@H]1[N+](=O)[O-] | 0.0 |
| CO[C@H]1CCC[C@H]1[N+](=O)[O-] | 5.1 |

C7H11NO3 (±2 kJ/mol):

| isomer | enthalpy above the lowest of these (kJ/mol) |
| --- | --- |
| CC/C=C/C(=O)OCC(N)=O | 0.0 |
| COC(=O)/C=C\CNC(C)=O | 21.4 |
| C=CCCN(C=O)CC(=O)O | 25.1 |
| C=CCN(C=O)COC(C)=O | 49.1 |

C15H26N2O2SSi (±1.3 kJ/mol):

| isomer | enthalpy above the lowest of these (kJ/mol) |
| --- | --- |
| C[Si](C)(C)[C@H](CC[C@@H]1CCCC[C@@H]1C(=O)O)c1cnsn1 | 0.0 |
| C[Si](C)(C)[C@H](CC[C@@H]1CCCC[C@H]1C(=O)O)c1cnsn1 | 0.5 |
| C[Si](C)(C)[C@H](CC[C@H]1CCCC[C@H]1C(=O)O)c1cnsn1 | 3.3 |
| C[Si](C)(C)[C@H](CC[C@H]1CCCC[C@@H]1C(=O)O)c1cnsn1 | 8.7 |

C4H8F3NO2S (±0.9 kJ/mol):

| isomer | enthalpy above the lowest of these (kJ/mol) |
| --- | --- |
| C[S@](=O)C[C@@H](N)OC(F)(F)F | 0.0 |
| C[S@](=O)C[C@H](N)OC(F)(F)F | 2.6 |

C9H12N2 (±2 kJ/mol):

| isomer | enthalpy above the lowest of these (kJ/mol) |
| --- | --- |
| c1ncc2c(n1)CCCCC2 | 0.0 |
| c1cnc2c(n1)CCCCC2 | 14.4 |
| c1cc2c(cn1)CCCCN2 | 17.7 |
| c1ccc2c(c1)CCNCN2 | 33.1 |
| c1cc2c(nn1)CCCCC2 | 91.1 |
| CN(c1ccccn1)C1CC1 | 127.4 |

C11H11N3O5S3 (±1.3 kJ/mol):

| isomer | enthalpy above the lowest of these (kJ/mol) |
| --- | --- |
| COC(=O)N(O)c1snc(Oc2csc(/C=N/O)c2)c1SC | 0.0 |
| COC(=O)N(O)c1snc(Oc2csc(/C=N\O)c2)c1SC | 8.6 |

C10H13ClO3 (±1 kJ/mol):

| isomer | enthalpy above the lowest of these (kJ/mol) |
| --- | --- |
| CO[C@H](O)[C@@H](O)Cc1ccc(Cl)cc1 | 0.0 |
| CO[C@H](O)[C@H](O)Cc1ccc(Cl)cc1 | 2.3 |